Calculated bond dissociation enthalpies of FC(F)(F)OC1CCCC1 (gas phase, 298.15 K, ±0.5 kcal/mol)

bond: radicals formed; bond dissociation enthalpy (kcal/mol)
C-F: [F] + F[C](F)OC1CCCC1; 128.1
C-O: F[C](F)F + [O]C1CCCC1; 104.6
C-O: [O]C(F)(F)F + [CH]1CCCC1; 98.0
C-H: FC(F)(F)O[C]1CCCC1 + [H]; 97.9
C-H: FC(F)(F)OC1[CH]CCC1 + [H]; 97.1
C-H: FC(F)(F)OC1C[CH]CC1 + [H]; 96.7